Conformers (computed, isolated molecules, atoms numbered as in the SMILES, hydrogens last, from a machine-learned potential, ±0.4 kJ/mol):

O=C(OCNS(=O)(=O)c1ccnnc1)C1CCCCCC1

conformer: shape | ΔE (kJ/mol)
1: O1-C2-O3-C4 1°; C2-O3-C4-N5 -171°; O3-C4-N5-S6 -76°; C4-N5-S6-O7 -177°; N5-S6-C9-C10 87° | 0.00
2: O1-C2-O3-C4 0°; C2-O3-C4-N5 178°; O3-C4-N5-S6 80°; C4-N5-S6-O7 -180°; N5-S6-C9-C10 116° | 1.77
3: O1-C2-O3-C4 4°; C2-O3-C4-N5 -179°; O3-C4-N5-S6 -72°; C4-N5-S6-O7 -49°; N5-S6-C9-C10 -109° | 2.83
4: O1-C2-O3-C4 2°; C2-O3-C4-N5 177°; O3-C4-N5-S6 83°; C4-N5-S6-O7 179°; N5-S6-C9-C10 -82° | 4.92
5: O1-C2-O3-C4 3°; C2-O3-C4-N5 -69°; O3-C4-N5-S6 -80°; C4-N5-S6-O7 147°; N5-S6-C9-C10 104° | 6.15

O=C(OCO)c1nc(Cl)c(C(=O)c2nnsn2)o1

1: O1-C2-O3-C4 2°; C2-O3-C4-O5 -67°; O3-C4-O5-H21 76°; O1-C2-C6-N7 -173°; C8-C10-C11-O12 11°; hydrogen bond O5-H···O1 2.25 Å | 0.00
2: O1-C2-O3-C4 -2°; C2-O3-C4-O5 68°; O3-C4-O5-H21 -76°; O1-C2-C6-N7 178°; C8-C10-C11-O12 -156°; hydrogen bond O5-H···O1 2.26 Å | 1.62
3: O1-C2-O3-C4 -2°; C2-O3-C4-O5 68°; O3-C4-O5-H21 -76°; O1-C2-C6-N7 -1°; C8-C10-C11-O12 -9°; hydrogen bond O5-H···O1 2.27 Å | 1.82
4: O1-C2-O3-C4 1°; C2-O3-C4-O5 -68°; O3-C4-O5-H21 76°; O1-C2-C6-N7 4°; C8-C10-C11-O12 11°; hydrogen bond O5-H···O1 2.26 Å | 2.31
5: O1-C2-O3-C4 -1°; C2-O3-C4-O5 67°; O3-C4-O5-H21 -76°; O1-C2-C6-N7 -1°; C8-C10-C11-O12 157°; hydrogen bond O5-H···O1 2.26 Å | 2.79

O=C(OCO)c1nn[nH]n1

1: O1-C2-O3-C4 1°; C2-O3-C4-O5 -68°; O3-C4-O5-H13 75°; O1-C2-C6-N7 -179°; hydrogen bond O5-H···O1 2.24 Å | 0.00
2: O1-C2-O3-C4 -2°; C2-O3-C4-O5 68°; O3-C4-O5-H13 -75°; O1-C2-C6-N7 -1°; hydrogen bond O5-H···O1 2.24 Å | 0.41
3: O1-C2-O3-C4 -1°; C2-O3-C4-O5 177°; O3-C4-O5-H13 67°; O1-C2-C6-N7 178° | 13.72
4: O1-C2-O3-C4 0°; C2-O3-C4-O5 177°; O3-C4-O5-H13 70°; O1-C2-C6-N7 -1° | 14.70
5: O1-C2-O3-C4 -171°; C2-O3-C4-O5 -88°; O3-C4-O5-H13 81°; O1-C2-C6-N7 -149°; hydrogen bond O5-H···N7 1.99 Å | 22.12

O=C(OCO)n1cncn1

1: O1-C2-O3-C4 1°; C2-O3-C4-O5 -68°; O3-C4-O5-H13 76°; O1-C2-N6-C7 1°; hydrogen bond O5-H···O1 2.26 Å | 0.00
2: O1-C2-O3-C4 0°; C2-O3-C4-O5 -68°; O3-C4-O5-H13 76°; O1-C2-N6-C7 178°; hydrogen bond O5-H···O1 2.28 Å | 3.03
3: O1-C2-O3-C4 1°; C2-O3-C4-O5 -175°; O3-C4-O5-H13 -69°; O1-C2-N6-C7 1° | 13.23
4: O1-C2-O3-C4 1°; C2-O3-C4-O5 -180°; O3-C4-O5-H13 75°; O1-C2-N6-C7 -177° | 17.71
5: O1-C2-O3-C4 158°; C2-O3-C4-O5 96°; O3-C4-O5-H13 -77°; O1-C2-N6-C7 -13°; hydrogen bond O5-H···N10 1.97 Å | 18.79

O=C(OCOC(F)(F)F)[C@H]1[C@H](F)CN1C(F)(F)NO

1: O1-C2-O3-C4 -3°; C2-O3-C4-O5 -81°; O3-C4-O5-C6 -86°; C4-O5-C6-F7 -62°; O1-C2-C10-C11 -112°; hydrogen bond O19-H···O1 1.96 Å | 0.00
2: O1-C2-O3-C4 -5°; C2-O3-C4-O5 -106°; O3-C4-O5-C6 84°; C4-O5-C6-F7 54°; O1-C2-C10-C11 -110°; hydrogen bond O19-H···O1 1.97 Å | 1.31
3: O1-C2-O3-C4 -5°; C2-O3-C4-O5 -83°; O3-C4-O5-C6 159°; C4-O5-C6-F7 -63°; O1-C2-C10-C11 97° | 21.36
4: O1-C2-O3-C4 -3°; C2-O3-C4-O5 178°; O3-C4-O5-C6 89°; C4-O5-C6-F7 -178°; O1-C2-C10-C11 -36° | 24.84
5: O1-C2-O3-C4 -3°; C2-O3-C4-O5 -84°; O3-C4-O5-C6 158°; C4-O5-C6-F7 56°; O1-C2-C10-C11 92° | 25.93

O=C(OCOC(F)(F)F)c1cccc(C(=O)C2CCNCC2)c1

1: O1-C2-O3-C4 -6°; C2-O3-C4-O5 -108°; O3-C4-O5-C6 84°; C4-O5-C6-F7 56°; O1-C2-C10-C11 -3°; C15 on C17 equatorial | 0.00
2: O1-C2-O3-C4 -2°; C2-O3-C4-O5 180°; O3-C4-O5-C6 82°; C4-O5-C6-F7 -65°; O1-C2-C10-C11 -2°; C15 on C17 axial | 7.31
3: O1-C2-O3-C4 -2°; C2-O3-C4-O5 -177°; O3-C4-O5-C6 89°; C4-O5-C6-F7 64°; O1-C2-C10-C11 1°; C15 on C17 axial | 7.34
4: O1-C2-O3-C4 -1°; C2-O3-C4-O5 176°; O3-C4-O5-C6 89°; C4-O5-C6-F7 -178°; O1-C2-C10-C11 178°; C15 on C17 axial | 7.82
5: O1-C2-O3-C4 5°; C2-O3-C4-O5 84°; O3-C4-O5-C6 -158°; C4-O5-C6-F7 64°; O1-C2-C10-C11 1°; C15 on C17 axial | 9.94